**Conformers of CN(C)c1cccc(C=O)c1NO[C@@H](C[N+](=O)[O-])[C@@H]1NC[C@H]1N, computed (isolated molecules, atoms numbered as in the SMILES, hydrogens last, ±0.4 kJ/mol)**

conformer  shape                                                                                                                                   relative energy (kJ/mol)
1          C1-N2-C4-C5 118°; C7-C8-C9-O10 -178°; C8-C11-N12-O13 122°; C11-N12-O13-C14 147°; N12-O13-C14-C15 82°; hydrogen bond N12-H···O10 1.86 Å  0.00
2          C1-N2-C4-C5 -94°; C7-C8-C9-O10 18°; C8-C11-N12-O13 98°; C11-N12-O13-C14 -89°; N12-O13-C14-C15 169°                                      2.99
3          C1-N2-C4-C5 113°; C7-C8-C9-O10 -177°; C8-C11-N12-O13 115°; C11-N12-O13-C14 134°; N12-O13-C14-C15 76°; hydrogen bond N12-H···O10 1.88 Å  3.18
4          C1-N2-C4-C5 111°; C7-C8-C9-O10 -177°; C8-C11-N12-O13 112°; C11-N12-O13-C14 133°; N12-O13-C14-C15 68°; hydrogen bond N12-H···O10 1.90 Å  8.61
5          C1-N2-C4-C5 119°; C7-C8-C9-O10 13°; C8-C11-N12-O13 60°; C11-N12-O13-C14 84°; N12-O13-C14-C15 74°                                        13.77